**Deprotonation enthalpies (calculated, gas phase, 298.15 K, ±2 kJ/mol)**

COCC1CC1B(O)O:

ion formed	atom	deprotonation enthalpy (kJ/mol)
COCC1CC1B([O-])O	O	1501

COCC1CC1C(=O)O:

ion formed	atom	deprotonation enthalpy (kJ/mol)
COCC1CC1C(=O)[O-]	O	1432
COCC1C[C-]1C(=O)O	C	1578

COCC1CC1CC#N:

ion formed	atom	deprotonation enthalpy (kJ/mol)
COCC1CC1[CH-]C#N	C	1542

CP(C)C1CC1S:

ion formed	atom	deprotonation enthalpy (kJ/mol)
CP(C)C1CC1[S-]	S	1458